# Calculated conformers (isolated molecules, atoms numbered as in the SMILES, hydrogens last, from a machine-learned potential, ±0.1 kcal/mol)

## CC(C)[C@H]1CCC[C@@H](P(=O)(O)O)C1

{"conformer": "1", "shape": "C1-C2-C4-C5 167°; C7-C8-P9-O10 62°; C8-P9-O11-H29 -130°; C8-P9-O12-H30 152°; C2 on C4 equatorial; P9 on C8 equatorial", "relative_energy_kcal_per_mol": 0.00}
{"conformer": "2", "shape": "C1-C2-C4-C5 -179°; C7-C8-P9-O10 62°; C8-P9-O11-H29 139°; C8-P9-O12-H30 -142°; C2 on C4 equatorial; P9 on C8 equatorial", "relative_energy_kcal_per_mol": 0.01}
{"conformer": "3", "shape": "C1-C2-C4-C5 167°; C7-C8-P9-O10 -179°; C8-P9-O11-H29 142°; C8-P9-O12-H30 -139°; C2 on C4 equatorial; P9 on C8 equatorial", "relative_energy_kcal_per_mol": 0.08}
{"conformer": "4", "shape": "C1-C2-C4-C5 168°; C7-C8-P9-O10 -54°; C8-P9-O11-H29 -139°; C8-P9-O12-H30 142°; C2 on C4 equatorial; P9 on C8 equatorial", "relative_energy_kcal_per_mol": 0.09}
{"conformer": "5", "shape": "C1-C2-C4-C5 57°; C7-C8-P9-O10 -55°; C8-P9-O11-H29 -141°; C8-P9-O12-H30 140°; C2 on C4 equatorial; P9 on C8 equatorial", "relative_energy_kcal_per_mol": 0.11}

## CC(C)[C@H]1CCC[C@H](S(C)(=O)=O)C1

{"conformer": "1", "shape": "C1-C2-C4-C5 58°; C7-C8-S9-C10 61°; C2 on C4 axial; S9 on C8 equatorial", "relative_energy_kcal_per_mol": 0.00}
{"conformer": "2", "shape": "C1-C2-C4-C5 58°; C7-C8-S9-C10 174°; C2 on C4 axial; S9 on C8 equatorial", "relative_energy_kcal_per_mol": 0.14}
{"conformer": "3", "shape": "C1-C2-C4-C5 -78°; C7-C8-S9-C10 62°; C2 on C4 axial; S9 on C8 equatorial", "relative_energy_kcal_per_mol": 3.40}
{"conformer": "4", "shape": "C1-C2-C4-C5 -77°; C7-C8-S9-C10 -63°; C2 on C4 axial; S9 on C8 equatorial", "relative_energy_kcal_per_mol": 3.62}
{"conformer": "5", "shape": "C1-C2-C4-C5 71°; C7-C8-S9-C10 62°; C2 on C4 axial; S9 on C8 equatorial", "relative_energy_kcal_per_mol": 3.63}

## CC(C)[C@H]1CCC[C@H]([N+](=O)[O-])C1

{"conformer": "1", "shape": "C1-C2-C4-C5 -57°; C7-C8-N9-O10 -169°; C2 on C4 equatorial; N9 on C8 axial", "relative_energy_kcal_per_mol": 0.00}
{"conformer": "2", "shape": "C1-C2-C4-C5 56°; C7-C8-N9-O10 40°; C2 on C4 equatorial; N9 on C8 axial", "relative_energy_kcal_per_mol": 0.00}
{"conformer": "3", "shape": "C1-C2-C4-C5 -180°; C7-C8-N9-O10 -60°; C2 on C4 axial; N9 on C8 equatorial", "relative_energy_kcal_per_mol": 0.52}
{"conformer": "4", "shape": "C1-C2-C4-C5 -77°; C7-C8-N9-O10 -58°; C2 on C4 axial; N9 on C8 equatorial", "relative_energy_kcal_per_mol": 3.68}
{"conformer": "5", "shape": "C1-C2-C4-C5 74°; C7-C8-N9-O10 -57°; C2 on C4 axial; N9 on C8 equatorial", "relative_energy_kcal_per_mol": 3.79}